Proton affinities, calculated (isolated molecules, 298.15 K, from a machine-learned potential, ±2 kJ/mol)

CN1CCOC(Br)C1:

| ion formed | atom | proton affinity (kJ/mol) |
| --- | --- | --- |
| C[NH+]1CCOC(Br)C1 | N | 936 |
| CN1CC[OH+]C(Br)C1 | O | 786 |

[N-]=[N+]=NCC(=O)CS:

| ion formed | atom | proton affinity (kJ/mol) |
| --- | --- | --- |
| [N-]=[N+]=NCC(=[OH+])CS | O | 821 |
| [N-]=[N+]=NCC(=O)C[SH2+] | S | 791 |

CC(O)C(O)C1CCC1:

| ion formed | atom | proton affinity (kJ/mol) |
| --- | --- | --- |
| CC(O)C([OH2+])C1CCC1 | O | 840 |
| CC([OH2+])C(O)C1CCC1 | O | 838 |

CC(=O)Nc1cccc(C(=O)OCC(F)(F)F)c1:

| ion formed | atom | proton affinity (kJ/mol) |
| --- | --- | --- |
| CC(=[OH+])Nc1cccc(C(=O)OCC(F)(F)F)c1 | O | 871 |
| CC(=O)Nc1cccc(C(=[OH+])OCC(F)(F)F)c1 | O | 838 |

O=C1OC(C(=O)O)CC1CO:

| ion formed | atom | proton affinity (kJ/mol) |
| --- | --- | --- |
| O=C(O)C1CC(CO)C(=[OH+])O1 | O | 859 |
| O=C1OC(C(O)=[OH+])CC1CO | O | 837 |
| O=C1[OH+]C(C(=O)O)CC1CO | O | 786 |

CSC=CCN:

| ion formed | atom | proton affinity (kJ/mol) |
| --- | --- | --- |
| CSC=CC[NH3+] | N | 941 |
| C[SH+]C=CCN | S | 854 |